## Calculated bond strengths (gas phase, 298.15 K, machine-learned potential, ±2 kJ/mol)

### C1CNC2CSOC2C1

| bond | radicals formed | bond dissociation enthalpy (kJ/mol) |
| --- | --- | --- |
| C-H | [CH]1CNC2CSOC2C1 + [H] (hydrogen atom) | 417.8 |
| C-H | [CH]1CCC2OSCC2N1 + [H] (hydrogen atom) | 391.9 |
| N-H | C1C[N]C2CSOC2C1 + [H] (hydrogen atom) | 403.5 |
| C-H | C1CN[C]2CSOC2C1 + [H] (hydrogen atom) | 385.2 |
| C-H | [CH]1SOC2CCCNC12 + [H] (hydrogen atom) | 380.8 |
| C-H | C1CNC2CSO[C]2C1 + [H] (hydrogen atom) | 398.5 |
| C-H | [CH]1CCNC2CSOC12 + [H] (hydrogen atom) | 415.2 |

### O=Cn1nnnc1NO

| bond | radicals formed | bond dissociation enthalpy (kJ/mol) |
| --- | --- | --- |
| C-N | [CH]=O (formyl radical) + ONC1=NN=N[N]1 | 339.4 |
| C-N | O=Cn1[c]nnn1 + [NH]O | 401.1 |
| N-O | [NH]c1nnnn1C=O + [OH] (hydroxyl radical) | 231.9 |
| C-H | O=[C]n1nnnc1NO + [H] (hydrogen atom) | 415.8 |
| N-H | O=Cn1nnnc1[N]O + [H] (hydrogen atom) | 349.8 |
| O-H | [O]Nc1nnnn1C=O + [H] (hydrogen atom) | 336.5 |

### COCS(=O)(=O)NCC1CC1

| bond | radicals formed | bond dissociation enthalpy (kJ/mol) |
| --- | --- | --- |
| C-O | [CH3] (methyl radical) + [O]CS(=O)(=O)NCC1CC1 | 354.1 |
| C-O | C[O] (methoxy radical) + [CH2]S(=O)(=O)NCC1CC1 | 357.5 |
| C-S | [CH2]OC + O=[S](=O)NCC1CC1 | 286.4 |
| N-S | COC[S](=O)=O + [NH]CC1CC1 | 307.5 |
| C-N | COCS([NH])(=O)=O + [CH2]C1CC1 | 367.0 |
| C-C | [CH2]NS(=O)(=O)COC + [CH]1CC1 | 393.6 |
| C-H | [CH2]OCS(=O)(=O)NCC1CC1 + [H] (hydrogen atom) | 408.6 |
| C-H | CO[CH]S(=O)(=O)NCC1CC1 + [H] (hydrogen atom) | 402.9 |
| N-H | COCS(=O)(=O)[N]CC1CC1 + [H] (hydrogen atom) | 424.2 |
| C-H | COCS(=O)(=O)N[CH]C1CC1 + [H] (hydrogen atom) | 397.8 |
| C-H | COCS(=O)(=O)NC[C]1CC1 + [H] (hydrogen atom) | 447.8 |
| C-H | COCS(=O)(=O)NCC1[CH]C1 + [H] (hydrogen atom) | 453.6 |